Enthalpies of isomers (computed, gas phase, 298.15 K):

**C11H11NO4 (±1.1 kJ/mol)**

| isomer | ΔH relative to the lowest isomer listed (kJ/mol) |
| --- | --- |
| COC(=O)/C=N/C(=O)COc1ccccc1 | 2 |
| COC(=O)/C=N\C(=O)COc1ccccc1 | 0 |

**C10H18 (±0.8 kJ/mol)**

| isomer | ΔH relative to the lowest isomer listed (kJ/mol) |
| --- | --- |
| CC[C@H]1C[C@H]1/C=C\C(C)C | 5 |
| CC[C@H]1C[C@@H]1/C=C/C(C)C | 1 |
| CC[C@H]1C[C@@H]1/C=C\C(C)C | 0 |
| CC[C@H]1C[C@H]1/C=C/C(C)C | 0 |

**C9H13FN2OS (±3 kJ/mol)**

| isomer | ΔH relative to the lowest isomer listed (kJ/mol) |
| --- | --- |
| CSc1c(F)cc(C)c(NN)c1CO | 92 |
| C#C[C@]1([C@@H](N)NC(C)=O)CC[C@@H](F)S1 | 67 |
| CSc1cnc(CN)c(CCO)c1F | 0 |

**C9H14F2O (±0.9 kJ/mol)**

| isomer | ΔH relative to the lowest isomer listed (kJ/mol) |
| --- | --- |
| FC(F)[C@@H]1CC[C@H]([C@H]2CO2)CC1 | 7 |
| FC(F)[C@@H]1CC[C@@H]([C@H]2CO2)CC1 | 0 |

**C13H13NO (±1 kJ/mol)**

| isomer | ΔH relative to the lowest isomer listed (kJ/mol) |
| --- | --- |
| C#C[C@H](C=C)OC/C=C\c1ccncc1 | 6 |
| C#C[C@H](C=C)OC/C=C/c1ccncc1 | 0 |

**C12H11NO (±3 kJ/mol)**

| isomer | ΔH relative to the lowest isomer listed (kJ/mol) |
| --- | --- |
| N#Cc1ccc([C@H]2O[C@@H]2C2CC2)cc1 | 246 |
| c1ccc([C@H]2CN2c2ccco2)cc1 | 228 |
| C#Cc1cccc(NC(=O)CC=C)c1 | 217 |
| c1ccc([C@H]2N[C@@H]2c2ccco2)cc1 | 202 |
| C/C=C/[C@H](C=O)c1ccc(C#N)cc1 | 145 |
| CC(=O)c1cccc2ccc(N)cc12 | 0 |

**C6H9F3N2O3 (±3 kJ/mol)**

| isomer | ΔH relative to the lowest isomer listed (kJ/mol) |
| --- | --- |
| N[C@H](C(=O)NCOC(F)(F)F)[C@@H]1CO1 | 205 |
| N[C@H](C(=O)NCCC(=O)O)C(F)(F)F | 13 |
| N[C@H](CC(=O)O)C(=O)NCC(F)(F)F | 0 |

**C13H23NS (±1 kJ/mol)**

| isomer | ΔH relative to the lowest isomer listed (kJ/mol) |
| --- | --- |
| C1CC[C@H]2[C@H]3NCCCC[C@@H]3S[C@@H]2CC1 | 20 |
| C1CC[C@H]2[C@H]3NCCCC[C@@H]3S[C@H]2CC1 | 5 |
| C1CC[C@H]2[C@H]3NCCCC[C@H]3S[C@@H]2CC1 | 4 |
| C1CC[C@H]2[C@@H]3NCCCC[C@H]3S[C@H]2CC1 | 0 |